## Electron affinities of radicals, computed (isolated molecules, 298.15 K, from a machine-learned potential, ±0.5 kcal/mol)

radical	anion	electron affinity (kcal/mol)
O=NC([CH]C(=O)O)CF	O=NC([CH-]C(=O)O)CF	59.1
[O]C(=O)CC(CF)N=O	O=NC(CF)CC(=O)[O-]	91.9